**Conformers, calculated (isolated molecules, atoms numbered as in the SMILES, hydrogens last, ±0.1 kcal/mol)**

CC(=O)[C@@H](C)CCc1ccccc1

| conformer | shape | relative energy (kcal/mol) |
| --- | --- | --- |
| 1 | C1-C2-C4-C5 86°; C2-C4-C6-C7 60°; C4-C6-C7-C8 53°; C6-C7-C8-C9 -109° | 0.00 |
| 2 | C1-C2-C4-C5 105°; C2-C4-C6-C7 88°; C4-C6-C7-C8 -53°; C6-C7-C8-C9 121° | 0.49 |
| 3 | C1-C2-C4-C5 87°; C2-C4-C6-C7 66°; C4-C6-C7-C8 -178°; C6-C7-C8-C9 80° | 0.79 |
| 4 | C1-C2-C4-C5 151°; C2-C4-C6-C7 170°; C4-C6-C7-C8 -61°; C6-C7-C8-C9 -73° | 0.96 |
| 5 | C1-C2-C4-C5 -44°; C2-C4-C6-C7 64°; C4-C6-C7-C8 66°; C6-C7-C8-C9 -97° | 1.05 |

C(#CN1CN[C@@H]2CCC[C@@H]2C1)C1CCCNCCC1

| conformer | shape | relative energy (kcal/mol) |
| --- | --- | --- |
| 1 | differs in other angles | 0.00 |
| 2 | differs in other angles | 1.78 |
| 3 | differs in other angles | 2.35 |
| 4 | differs in other angles | 4.77 |
| 5 | differs in other angles | 4.85 |

C(#CN1CN[C@@H]2CCC[C@H]2C1)C1CCCNCCC1

| conformer | shape | relative energy (kcal/mol) |
| --- | --- | --- |
| 1 | differs in other angles | 0.00 |
| 2 | differs in other angles | 1.47 |
| 3 | differs in other angles | 3.72 |
| 4 | differs in other angles | 6.27 |
| 5 | differs in other angles | 6.39 |

CCO[C@@H]1C[C@@H]2CC[C@@H](COc3cnc(C(C)(C)CC)s3)N[C@@H]2C1

| conformer | shape | relative energy (kcal/mol) |
| --- | --- | --- |
| 1 | C1-C2-O3-C4 -178°; C2-O3-C4-C5 -172°; C8-C9-C10-O11 -178°; C9-C10-O11-C12 64°; C10-O11-C12-C13 68°; C5 on C6 equatorial; C10 on C9 equatorial; C24 on C23 axial | 0.00 |
| 2 | C1-C2-O3-C4 -72°; C2-O3-C4-C5 -153°; C8-C9-C10-O11 -177°; C9-C10-O11-C12 -177°; C10-O11-C12-C13 0°; C5 on C6 equatorial; C10 on C9 equatorial; C24 on C23 axial | 0.17 |
| 3 | C1-C2-O3-C4 178°; C2-O3-C4-C5 -171°; C8-C9-C10-O11 -67°; C9-C10-O11-C12 -179°; C10-O11-C12-C13 165°; C5 on C6 equatorial; C10 on C9 equatorial; C24 on C23 axial | 0.81 |
| 4 | C1-C2-O3-C4 -74°; C2-O3-C4-C5 -156°; C8-C9-C10-O11 179°; C9-C10-O11-C12 58°; C10-O11-C12-C13 -128°; C5 on C6 equatorial; C10 on C9 equatorial; C24 on C23 axial | 1.34 |
| 5 | C1-C2-O3-C4 81°; C2-O3-C4-C5 -167°; C8-C9-C10-O11 179°; C9-C10-O11-C12 -174°; C10-O11-C12-C13 -154°; C5 on C6 axial; C10 on C9 axial; C24 on C23 equatorial | 2.57 |

CCO[C@@H]1C[C@@H]2CC[C@H](COc3cnc(C(C)(C)CC)s3)N[C@@H]2C1

| conformer | shape | relative energy (kcal/mol) |
| --- | --- | --- |
| 1 | C1-C2-O3-C4 91°; C2-O3-C4-C5 -75°; C8-C9-C10-O11 178°; C9-C10-O11-C12 175°; C10-O11-C12-C13 2°; C5 on C6 axial; C10 on C9 equatorial; C24 on C23 equatorial | 0.00 |
| 2 | C1-C2-O3-C4 -70°; C2-O3-C4-C5 -149°; C8-C9-C10-O11 178°; C9-C10-O11-C12 -180°; C10-O11-C12-C13 137°; C5 on C6 axial; C10 on C9 equatorial; C24 on C23 equatorial | 0.71 |
| 3 | C1-C2-O3-C4 95°; C2-O3-C4-C5 -73°; C8-C9-C10-O11 178°; C9-C10-O11-C12 -179°; C10-O11-C12-C13 174°; C5 on C6 axial; C10 on C9 equatorial; C24 on C23 equatorial | 1.12 |
| 4 | C1-C2-O3-C4 -175°; C2-O3-C4-C5 -68°; C8-C9-C10-O11 65°; C9-C10-O11-C12 -174°; C10-O11-C12-C13 164°; C5 on C6 axial; C10 on C9 equatorial; C24 on C23 equatorial | 1.58 |
| 5 | C1-C2-O3-C4 -71°; C2-O3-C4-C5 -149°; C8-C9-C10-O11 65°; C9-C10-O11-C12 -180°; C10-O11-C12-C13 0°; C5 on C6 axial; C10 on C9 equatorial; C24 on C23 equatorial | 2.43 |

CCO[C@@H]1C[C@@H]2CC[C@H](COc3cnc(C(C)(C)CC)s3)N[C@H]2C1

| conformer | shape | relative energy (kcal/mol) |
| --- | --- | --- |
| 1 | C1-C2-O3-C4 -179°; C2-O3-C4-C5 -166°; C8-C9-C10-O11 -172°; C9-C10-O11-C12 160°; C10-O11-C12-C13 18°; C5 on C6 equatorial; C10 on C9 axial; C24 on C23 equatorial | 0.00 |
| 2 | C1-C2-O3-C4 83°; C2-O3-C4-C5 -163°; C8-C9-C10-O11 180°; C9-C10-O11-C12 178°; C10-O11-C12-C13 2°; C5 on C6 equatorial; C10 on C9 axial; C24 on C23 equatorial | 0.91 |
| 3 | C1-C2-O3-C4 -178°; C2-O3-C4-C5 -164°; C8-C9-C10-O11 66°; C9-C10-O11-C12 -176°; C10-O11-C12-C13 0°; C5 on C6 equatorial; C10 on C9 axial; C24 on C23 equatorial | 1.13 |
| 4 | C1-C2-O3-C4 -178°; C2-O3-C4-C5 -71°; C8-C9-C10-O11 64°; C9-C10-O11-C12 -179°; C10-O11-C12-C13 172°; C5 on C6 equatorial; C10 on C9 axial; C24 on C23 equatorial | 2.04 |
| 5 | C1-C2-O3-C4 -75°; C2-O3-C4-C5 -69°; C8-C9-C10-O11 65°; C9-C10-O11-C12 180°; C10-O11-C12-C13 1°; C5 on C6 equatorial; C10 on C9 axial; C24 on C23 equatorial | 2.40 |